Computed reaction enthalpies from bond strengths (isolated molecules, 298.15 K, bond dissociation enthalpies in kJ/mol, ±2 kJ/mol)

CS(=O)(=O)CC(=O)NCC#N + chloromethane (CCl) → CNCC#N + CS(=O)(=O)CC(=O)Cl; broken N-C in CS(=O)(=O)CC(=O)NCC#N 427, C-Cl in chloromethane (CCl) 350; formed N-C in CNCC#N 354, C-Cl in CS(=O)(=O)CC(=O)Cl 347; ΔH 777 - 701 = 76 kJ/mol